Vibrations (calculated, gas phase, harmonic)

**CN(C)/C=C\CCl, C5H10ClN**

Frequencies (harmonic, cm-1): 54, 83, 149, 214, 242, 258, 326, 360, 437, 503, 668, 675, 767, 835, 936, 967, 1021, 1092, 1122, 1132, 1173, 1195, 1279, 1284, 1310, 1418, 1452, 1457, 1485, 1492, 1507, 1512, 1525, 1539, 1694, 2983, 2988, 3083, 3089, 3119, 3134, 3144, 3159, 3182, 3196
Zero-point energy: 91.8 kcal/mol
Entropy at 298.15 K (vibrations below 60 cm^-1 counted as 60): 381.2 J/(mol K)
Rotational constants (GHz): 4.606, 1.065, 0.943

**CN(C)/C=C/CO, C5H11NO**

Frequencies (harmonic, cm-1): 78, 117, 164, 193, 234, 251, 316, 351, 361, 455, 475, 596, 815, 871, 948, 975, 1040, 1085, 1122, 1128, 1137, 1174, 1202, 1258, 1322, 1340, 1383, 1390, 1431, 1449, 1475, 1493, 1499, 1514, 1518, 1529, 1707, 2975, 2981, 3009, 3085, 3087, 3088, 3130, 3134, 3150, 3187, 3832
Zero-point energy: 100.2 kcal/mol
Entropy at 298.15 K (vibrations below 60 cm^-1 counted as 60): 376.7 J/(mol K)
Rotational constants (GHz): 6.231, 1.147, 1.062

**CN(C)/C=C\Cl, C4H8ClN**

Frequencies (harmonic, cm-1): 37, 155, 192, 234, 240, 311, 430, 484, 693, 708, 730, 885, 921, 1083, 1090, 1128, 1174, 1239, 1295, 1392, 1397, 1453, 1479, 1494, 1502, 1514, 1528, 1699, 2984, 2996, 3089, 3103, 3136, 3169, 3179, 3242
Zero-point energy: 73.5 kcal/mol
Entropy at 298.15 K (vibrations below 60 cm^-1 counted as 60): 355.0 J/(mol K)
Rotational constants (GHz): 6.667, 1.587, 1.312